**Deprotonation enthalpies, calculated (isolated molecules, 298.15 K, ±2 kJ/mol)**

**C=Cc1cnc(NC(C)=O)cn1**

ion formed: atom; deprotonation enthalpy (kJ/mol)
- C=Cc1cnc([N-]C(C)=O)cn1: N; 1436
- C=Cc1cnc(NC([CH2-])=O)cn1: C; 1501

**C=Cc1cnc(OC(C)=O)cn1**

- C=Cc1cnc(OC([CH2-])=O)cn1: C; 1481

**C=Cc1cnc(S(C)(=O)=O)cn1**

- C=Cc1cnc(S([CH2-])(=O)=O)cn1: C; 1496

**CC(=O)Nc1cnc(-c2ccccc2)cn1**

- CC(=O)[N-]c1cnc(-c2ccccc2)cn1: N; 1433
- [CH2-]C(=O)Nc1cnc(-c2ccccc2)cn1: C; 1499

**CC(=O)Nc1cnc(Br)cn1**

- CC(=O)[N-]c1cnc(Br)cn1: N; 1419
- [CH2-]C(=O)Nc1cnc(Br)cn1: C; 1489

**CC(=O)Nc1cnc(C(=O)O)cn1**

- CC(=O)[N-]c1cnc(C(=O)O)cn1: N; 1392
- CC(=O)Nc1cnc(C(=O)[O-])cn1: O; 1419
- [CH2-]C(=O)Nc1cnc(C(=O)O)cn1: C; 1459

**CC(=O)Nc1cnc(C(C)(C)C)cn1**

- CC(=O)[N-]c1cnc(C(C)(C)C)cn1: N; 1447
- [CH2-]C(=O)Nc1cnc(C(C)(C)C)cn1: C; 1512

**CC(=O)Nc1cnc(C(C)=O)cn1**

- CC(=O)[N-]c1cnc(C(C)=O)cn1: N; 1412
- [CH2-]C(=O)Nc1cnc(C(C)=O)cn1: C; 1477
- [CH2-]C(=O)c1cnc(NC(C)=O)cn1: C; 1498